Computed enthalpies of isomers (gas phase, 298.15 K)

C7H10O3S (±2 kJ/mol):

{"isomer": "CC(=O)[C@H]1SCC[C@@H]1C(=O)O", "relative_enthalpy_kj_per_mol": 0}
{"isomer": "CS[C@H]1C[C@H](C(C)=O)OC1=O", "relative_enthalpy_kj_per_mol": 54}
{"isomer": "CSCC(=O)/C=C\\CC(=O)O", "relative_enthalpy_kj_per_mol": 79}
{"isomer": "CSCC(=O)/C=C(\\O)C(C)=O", "relative_enthalpy_kj_per_mol": 94}
{"isomer": "CC(=O)COC(=S)CC(C)=O", "relative_enthalpy_kj_per_mol": 119}
{"isomer": "COCC(O)(O)c1cccs1", "relative_enthalpy_kj_per_mol": 125}
{"isomer": "CO[C@](O)(S)Cc1ccco1", "relative_enthalpy_kj_per_mol": 163}
{"isomer": "C=CO[C@H](S)/C=C\\OC(C)=O", "relative_enthalpy_kj_per_mol": 202}
{"isomer": "CC(=O)CC(=C=O)C[S@](C)=O", "relative_enthalpy_kj_per_mol": 225}
{"isomer": "CSCC(=O)C(=O)C[C@H]1CO1", "relative_enthalpy_kj_per_mol": 233}
{"isomer": "C=C(C=O)CO/C=C/[S@](C)=O", "relative_enthalpy_kj_per_mol": 317}
{"isomer": "CS(=O)(=O)/C=C/C=C/[C@H]1CO1", "relative_enthalpy_kj_per_mol": 320}

C12H14O3S (±1.1 kJ/mol):

{"isomer": "Cc1ccc(/C=C/C(=O)CS(C)(=O)=O)cc1", "relative_enthalpy_kj_per_mol": 0}
{"isomer": "Cc1ccc(/C=C\\C(=O)CS(C)(=O)=O)cc1", "relative_enthalpy_kj_per_mol": 18}

C6H8N2O2 (±0.8 kJ/mol):

{"isomer": "CN(/C=C/C(=O)O)CC#N", "relative_enthalpy_kj_per_mol": 0}
{"isomer": "CN(/C=C\\C(=O)O)CC#N", "relative_enthalpy_kj_per_mol": 17}

C5H7O4P (±1.9 kJ/mol):

{"isomer": "O=P(O)(O)Cc1ccco1", "relative_enthalpy_kj_per_mol": 0}
{"isomer": "CC#C/C=C\\OP(=O)(O)O", "relative_enthalpy_kj_per_mol": 91}
{"isomer": "C#CC/C=C\\OP(=O)(O)O", "relative_enthalpy_kj_per_mol": 114}
{"isomer": "CP(C)C(=O)C(=O)C(=O)O", "relative_enthalpy_kj_per_mol": 296}

C8H9NO2 (±0.9 kJ/mol):

{"isomer": "C#C/C=C\\N[C@H](C=C)C(=O)O", "relative_enthalpy_kj_per_mol": 0}
{"isomer": "C#C/C=C/N[C@H](C=C)C(=O)O", "relative_enthalpy_kj_per_mol": 1}

C6H12O2 (±0.8 kJ/mol):

{"isomer": "CC[C@H]1O[C@@H]1COC", "relative_enthalpy_kj_per_mol": 0}
{"isomer": "CC[C@H]1O[C@H]1COC", "relative_enthalpy_kj_per_mol": 6}

C3H3F3O2 (±0.8 kJ/mol):

{"isomer": "O[C@H]1O[C@@H]1C(F)(F)F", "relative_enthalpy_kj_per_mol": 0}
{"isomer": "O[C@H]1O[C@H]1C(F)(F)F", "relative_enthalpy_kj_per_mol": 1}

C8H13N (±1.7 kJ/mol):

{"isomer": "CC(C)C/C=C/CC#N", "relative_enthalpy_kj_per_mol": 0}
{"isomer": "C=CN[C@H](C=C)C(=C)C", "relative_enthalpy_kj_per_mol": 118}
{"isomer": "C=CC[C@H](C=C)NC=C", "relative_enthalpy_kj_per_mol": 126}
{"isomer": "C=CC(C=C)N/C=C/C", "relative_enthalpy_kj_per_mol": 132}
{"isomer": "C=CC/C=C/NCC=C", "relative_enthalpy_kj_per_mol": 135}
{"isomer": "C=CN[C@H](C=C)C1CC1", "relative_enthalpy_kj_per_mol": 155}
{"isomer": "C=CCN/C=C\\C1CC1", "relative_enthalpy_kj_per_mol": 158}
{"isomer": "CC#C/C=C/N(C)CC", "relative_enthalpy_kj_per_mol": 162}